Computed conformers of CC(=O)Nc1cc2cccc(C=O)c2[nH]1 (isolated molecules, atoms numbered as in the SMILES, hydrogens last, ±0.4 kJ/mol)

conformer,shape,relative energy (kJ/mol)
1,C1-C2-N4-C5 178°; C2-N4-C5-C6 -179°; C10-C11-C12-O13 -180°; hydrogen bond N15-H···O3 2.08 Å,0.00
2,C1-C2-N4-C5 178°; C2-N4-C5-C6 1°; C10-C11-C12-O13 -180°; hydrogen bond N15-H···O13 2.19 Å,10.00
3,C1-C2-N4-C5 -179°; C2-N4-C5-C6 179°; C10-C11-C12-O13 1°; hydrogen bond N15-H···O3 1.99 Å,17.37
4,C1-C2-N4-C5 0°; C2-N4-C5-C6 0°; C10-C11-C12-O13 -180°; hydrogen bond N15-H···O13 2.19 Å,18.20
5,C1-C2-N4-C5 1°; C2-N4-C5-C6 179°; C10-C11-C12-O13 180°; hydrogen bond N15-H···O13 2.16 Å,19.87